## Computed bond strengths (isolated molecules, 298.15 K, some bonds left out, machine-learned potential, ±0.5 kcal/mol)

### COC(=O)C=C=CC(=O)O

bond: radicals formed | bond dissociation enthalpy (kcal/mol)
- C-O: COC(=O)C=C=C[C]=O + hydroxyl radical ([OH]) | 109.1
- C-O: methoxy radical (C[O]) + O=[C]C=C=CC(=O)O | 100.4
- C-H: [CH2]OC(=O)C=C=CC(=O)O + hydrogen atom ([H]) | 99.5
- C-H: COC(=O)C=C=[C]C(=O)O + hydrogen atom ([H]) | 92.8
- C-H: COC(=O)[C]=C=CC(=O)O + hydrogen atom ([H]) | 92.5
- C-C: CO[C]=O + [CH]=C=CC(=O)O | 81.6
- C-C: [CH]=C=CC(=O)OC + O=[C]O | 80.7

### COC=C=COC(F)(F)F

- C-F: COC=C=CO[C](F)F + fluorine atom ([F]) | 127.1
- C-H: [CH2]OC=C=COC(F)(F)F + hydrogen atom ([H]) | 99.0
- C-H: COC=C=[C]OC(F)(F)F + hydrogen atom ([H]) | 98.7
- C-H: CO[C]=C=COC(F)(F)F + hydrogen atom ([H]) | 97.5
- C-O: [CH]=C=COC + [O]C(F)(F)F | 84.5
- C-O: COC=C=C[O] + F[C](F)F | 82.0
- C-O: methoxy radical (C[O]) + [CH]=C=COC(F)(F)F | 78.0
- C-O: methyl radical ([CH3]) + [O]C=C=COC(F)(F)F | 68.9

### COC=C=Cc1ccccc1

- C-H: COC=C=Cc1[c]cccc1 + hydrogen atom ([H]) | 113.0
- C-H: COC=C=Cc1cc[c]cc1 + hydrogen atom ([H]) | 113.0
- C-H: COC=C=Cc1c[c]ccc1 + hydrogen atom ([H]) | 112.5
- C-H: [CH2]OC=C=Cc1ccccc1 + hydrogen atom ([H]) | 98.2
- C-C: [CH]=C=COC + phenyl radical ([c]1ccccc1) | 94.0
- C-H: CO[C]=C=Cc1ccccc1 + hydrogen atom ([H]) | 91.1
- C-H: COC=C=[C]c1ccccc1 + hydrogen atom ([H]) | 84.4
- C-O: methoxy radical (C[O]) + [CH]=C=Cc1ccccc1 | 70.6
- C-O: methyl radical ([CH3]) + [O]C=C=Cc1ccccc1 | 65.0

### COCC=C=CC(F)(F)F

- C-F: COCC=C=C[C](F)F + fluorine atom ([F]) | 119.3
- C-H: [CH2]OCC=C=CC(F)(F)F + hydrogen atom ([H]) | 96.7
- C-H: COCC=C=[C]C(F)(F)F + hydrogen atom ([H]) | 95.4
- C-H: COC[C]=C=CC(F)(F)F + hydrogen atom ([H]) | 90.5
- C-C: [CH]=C=CCOC + F[C](F)F | 87.2
- C-O: methyl radical ([CH3]) + [O]CC=C=CC(F)(F)F | 84.3
- C-H: CO[CH]C=C=CC(F)(F)F + hydrogen atom ([H]) | 82.7
- C-C: [CH2]OC + [CH]=C=CC(F)(F)F | 77.4
- C-O: methoxy radical (C[O]) + [CH2]C=C=CC(F)(F)F | 72.4

### COCC=C=CC1CO1

- C-H: COCC=C=CC1[CH]O1 + hydrogen atom ([H]) | 103.7
- C-H: COCC=C=C[C]1CO1 + hydrogen atom ([H]) | 97.4
- C-H: [CH2]OCC=C=CC1CO1 + hydrogen atom ([H]) | 96.4
- C-H: COCC=C=[C]C1CO1 + hydrogen atom ([H]) | 90.7
- C-H: COC[C]=C=CC1CO1 + hydrogen atom ([H]) | 88.8
- C-C: [CH]=C=CCOC + [CH]1CO1 | 86.4
- C-O: methyl radical ([CH3]) + [O]CC=C=CC1CO1 | 84.1
- C-H: CO[CH]C=C=CC1CO1 + hydrogen atom ([H]) | 83.9
- C-C: [CH2]OC + [CH]=C=CC1CO1 | 74.9
- C-O: methoxy radical (C[O]) + [CH2]C=C=CC1CO1 | 72.5

### COc1ccc(C=C=CBr)cc1

- C-H: COc1c[c]c(C=C=CBr)cc1 + hydrogen atom ([H]) | 112.9
- C-H: COc1[c]cc(C=C=CBr)cc1 + hydrogen atom ([H]) | 112.7
- C-O: methoxy radical (C[O]) + BrC=C=Cc1cc[c]cc1 | 102.4
- C-H: [CH2]Oc1ccc(C=C=CBr)cc1 + hydrogen atom ([H]) | 97.7
- C-C: COc1cc[c]cc1 + [CH]=C=CBr | 96.5
- C-H: COc1ccc(C=C=[C]Br)cc1 + hydrogen atom ([H]) | 88.8
- C-H: COc1ccc([C]=C=CBr)cc1 + hydrogen atom ([H]) | 85.2
- C-O: methyl radical ([CH3]) + [O]c1ccc(C=C=CBr)cc1 | 62.5
- C-Br: [CH]=C=Cc1ccc(OC)cc1 + bromine atom ([Br]) | 51.6